Conformers, computed (gas phase, atoms numbered as in the SMILES, hydrogens last, ±0.1 kcal/mol)

OCCN1CCCC[C@H]2[C@@H](/N=C/c3ccon3)CCC[C@H]21:

conformer	shape	ΔE (kcal/mol)
1	H22-O1-C2-C3 32°; O1-C2-C3-N4 -51°; C2-C3-N4-C5 -69°; C9-C10-N11-C12 -115°; N11-C12-C13-C14 1°; C8 on C9 axial; N11 on C10 equatorial; N4 on C21 equatorial; hydrogen bond O1-H···N4 2.15 Å	0.00
2	H22-O1-C2-C3 -38°; O1-C2-C3-N4 52°; C2-C3-N4-C5 80°; C9-C10-N11-C12 -121°; N11-C12-C13-C14 0°; C8 on C9 axial; N11 on C10 equatorial; N4 on C21 equatorial; hydrogen bond O1-H···N4 2.18 Å	0.69
3	H22-O1-C2-C3 -65°; O1-C2-C3-N4 178°; C2-C3-N4-C5 -84°; C9-C10-N11-C12 -119°; N11-C12-C13-C14 0°; C8 on C9 axial; N11 on C10 equatorial; N4 on C21 equatorial	1.87
4	H22-O1-C2-C3 -179°; O1-C2-C3-N4 -177°; C2-C3-N4-C5 -68°; C9-C10-N11-C12 -113°; N11-C12-C13-C14 1°; C8 on C9 axial; N11 on C10 equatorial; N4 on C21 equatorial	3.85
5	H22-O1-C2-C3 178°; O1-C2-C3-N4 175°; C2-C3-N4-C5 -86°; C9-C10-N11-C12 -114°; N11-C12-C13-C14 1°; C8 on C9 axial; N11 on C10 equatorial; N4 on C21 equatorial	4.16

CC(=O)NCN(c1nn[nH]n1)C(C)(C)CB(O)O:

conformer	shape	ΔE (kcal/mol)
1	C1-C2-N4-C5 178°; C2-N4-C5-N6 -109°; N4-C5-N6-C7 -77°; C5-N6-C7-N8 26°; C5-N6-C12-C13 -177°; hydrogen bond N4-H···N8 2.25 Å; hydrogen bond O17-H···O3 1.80 Å	0.00
2	C1-C2-N4-C5 170°; C2-N4-C5-N6 -83°; N4-C5-N6-C7 -62°; C5-N6-C7-N8 1°; C5-N6-C12-C13 117°	3.86
3	C1-C2-N4-C5 174°; C2-N4-C5-N6 -84°; N4-C5-N6-C7 -67°; C5-N6-C7-N8 2°; C5-N6-C12-C13 1°	5.28
4	C1-C2-N4-C5 174°; C2-N4-C5-N6 -86°; N4-C5-N6-C7 -63°; C5-N6-C7-N8 -180°; C5-N6-C12-C13 119°	5.38

CC(C)(C)[C@H]1CCCCO1:

conformer	shape	ΔE (kcal/mol)
1	C1-C2-C5-C6 59°; C2 on C5 equatorial	0.00
2	C1-C2-C5-C6 173°	4.95
3	C1-C2-C5-C6 -178°	6.17

C[C@H]1C[C@H]2CCNC[C@H]2[C@@H]1S:

conformer	shape	ΔE (kcal/mol)
1	C9-C10-S11-H28 -62°; C3 on C4 equatorial; C10 on C9 axial	0.00
2	C9-C10-S11-H28 67°; C3 on C4 axial; C10 on C9 equatorial	1.80
3	C9-C10-S11-H28 -176°; C3 on C4 axial; C10 on C9 equatorial	2.06
4	C9-C10-S11-H28 -54°	3.77
5	C9-C10-S11-H28 66°	4.93